Calculated acidities of CSc1cccnc1CN (gas phase, 298.15 K, ±2 kJ/mol):

| ion formed | atom | deprotonation enthalpy (kJ/mol) |
| --- | --- | --- |
| CSc1cccnc1C[NH-] | N | 1610 |